# Enthalpies of homolysis, calculated (gas phase, 298.15 K, machine-learned potential, ±2 kJ/mol)

## C#Cc1c(C#N)cccc1C(C)C

bond	radicals formed	enthalpy of homolysis (kJ/mol)
C-C	C#Cc1c(C#N)cccc1[CH]C + [CH3] (methyl radical)	317
C-H	C#Cc1c(C#N)cccc1[C](C)C + [H] (hydrogen atom)	405
C-H	C#Cc1c(C#N)cccc1C([CH2])C + [H] (hydrogen atom)	423
C-C	C#Cc1[c]cccc1C#N + C[CH]C (isopropyl radical)	432
C-H	C#Cc1c(C(C)C)[c]ccc1C#N + [H] (hydrogen atom)	470
C-H	C#Cc1c(C#N)c[c]cc1C(C)C + [H] (hydrogen atom)	474
C-H	C#Cc1c(C#N)[c]ccc1C(C)C + [H] (hydrogen atom)	480
C-H	[C]#Cc1c(C#N)cccc1C(C)C + [H] (hydrogen atom)	552
C-C	C#Cc1[c]cccc1C(C)C + [C]#N	560
C-C	[C]#C + CC(C)c1[c]c(C#N)ccc1	584

## C#Cc1c(C(=O)O)cccc1C(C)(C)C

bond	radicals formed	enthalpy of homolysis (kJ/mol)
C-C	C#Cc1c([C](C)C)cccc1C(=O)O + [CH3] (methyl radical)	318
C-C	C#Cc1[c]cccc1C(=O)O + C[C](C)C (tert-butyl radical)	404
C-H	C#Cc1c(C(=O)O)cccc1C([CH2])(C)C + [H] (hydrogen atom)	423
C-C	C#Cc1[c]cccc1C(C)(C)C + O=[C]O	426
C-O	C#Cc1c([C]=O)cccc1C(C)(C)C + [OH] (hydroxyl radical)	442
O-H	C#Cc1c(C([O])=O)cccc1C(C)(C)C + [H] (hydrogen atom)	445
C-H	C#Cc1c(C(C)(C)C)[c]ccc1C(=O)O + [H] (hydrogen atom)	462
C-H	C#Cc1c(C(=O)O)c[c]cc1C(C)(C)C + [H] (hydrogen atom)	472
C-H	C#Cc1c(C(=O)O)[c]ccc1C(C)(C)C + [H] (hydrogen atom)	476
C-H	[C]#Cc1c(C(=O)O)cccc1C(C)(C)C + [H] (hydrogen atom)	545
C-C	[C]#C + CC(C)(C)c1[c]c(C(=O)O)ccc1	550